## Bonds broken and formed, computed (isolated molecules, 298.15 K, bond dissociation enthalpies in kcal/mol, ±0.6 kcal/mol)

N=C(CCN)OCc1ccccc1 + Cl -> N=C(CC(N)Cl)OCc1ccccc1 + [H][H]: ΔH 9.6 kcal/mol
  broken: C-H in N=C(CCN)OCc1ccccc1 92.5, Cl-H in Cl 103.0
  formed: C-Cl in N=C(CC(N)Cl)OCc1ccccc1 81.8, H-H in [H][H] 104.1